Bond strengths (calculated, isolated molecules, 298.15 K, some bonds left out, from a machine-learned potential, ±0.6 kcal/mol)

NC(=O)COC(=O)C(O)Cc1ccccc1

bond: radicals formed | bond dissociation enthalpy (kcal/mol)
C-N: [NH2] (amino radical) + O=[C]COC(=O)C(O)Cc1ccccc1 | 101.5
C-C: N[C]=O + [CH2]OC(=O)C(O)Cc1ccccc1 | 87.3
C-O: [CH2]C(N)=O + [O]C(=O)C(O)Cc1ccccc1 | 88.1
C-O: NC(=O)C[O] + O=[C]C(O)Cc1ccccc1 | 101.0
C-C: NC(=O)CO[C]=O + O[CH]Cc1ccccc1 | 92.3
C-O: NC(=O)COC(=O)[CH]Cc1ccccc1 + [OH] (hydroxyl radical) | 91.0
C-C: NC(=O)COC(=O)[CH]O + [CH2]c1ccccc1 (benzyl radical) | 66.0
C-C: [CH2]C(O)C(=O)OCC(N)=O + [c]1ccccc1 (phenyl radical) | 106.2
N-H: [NH]C(=O)COC(=O)C(O)Cc1ccccc1 + [H] (hydrogen atom) | 114.7
C-H: NC(=O)[CH]OC(=O)C(O)Cc1ccccc1 + [H] (hydrogen atom) | 93.9
C-H: NC(=O)COC(=O)[C](O)Cc1ccccc1 + [H] (hydrogen atom) | 82.7
O-H: NC(=O)COC(=O)C([O])Cc1ccccc1 + [H] (hydrogen atom) | 110.4
C-H: NC(=O)COC(=O)C(O)[CH]c1ccccc1 + [H] (hydrogen atom) | 89.8
C-H: NC(=O)COC(=O)C(O)Cc1[c]cccc1 + [H] (hydrogen atom) | 112.9
C-H: NC(=O)COC(=O)C(O)Cc1c[c]ccc1 + [H] (hydrogen atom) | 112.8
C-H: NC(=O)COC(=O)C(O)Cc1cc[c]cc1 + [H] (hydrogen atom) | 113.0

CS(=O)(=O)c1c[nH]c(Br)n1

C-S: [CH3] (methyl radical) + O=[S](=O)c1c[nH]c(Br)n1 | 73.9
C-S: C[S](=O)=O + Brc1n[c]c[nH]1 | 86.9
C-Br: CS(=O)(=O)c1c[nH][c]n1 + [Br] (bromine atom) | 83.9
C-H: [CH2]S(=O)(=O)c1c[nH]c(Br)n1 + [H] (hydrogen atom) | 104.7
C-H: CS(=O)(=O)c1[c][nH]c(Br)n1 + [H] (hydrogen atom) | 123.0
N-H: CS(=O)(=O)C1=C[N]C(Br)=N1 + [H] (hydrogen atom) | 96.1

C[Si](C)(CC#N)c1[nH]nnc1Nc1ccccc1C(N)=O

C-Si: [CH3] (methyl radical) + C[Si](CC#N)c1[nH]nnc1Nc1ccccc1C(N)=O | 93.0
C-Si: C[Si](C)c1[nH]nnc1Nc1ccccc1C(N)=O + [CH2]C#N | 87.5
C-C: [CH2][Si](C)(C)c1[nH]nnc1Nc1ccccc1C(N)=O + [C]#N | 122.5
C-Si: C[Si](C)CC#N + NC(=O)c1ccccc1Nc1[c][nH]nn1 | 111.9
C-N: C[Si](C)(CC#N)c1[c]nn[nH]1 + [NH]c1ccccc1C(N)=O | 101.3
C-N: C[Si](C)(CC#N)c1[nH]nnc1[NH] + NC(=O)c1[c]cccc1 | 89.5
C-C: C[Si](C)(CC#N)c1[nH]nnc1Nc1[c]cccc1 + N[C]=O | 105.9
C-N: C[Si](C)(CC#N)c1[nH]nnc1Nc1ccccc1[C]=O + [NH2] (amino radical) | 98.5
C-H: [CH2][Si](C)(CC#N)c1[nH]nnc1Nc1ccccc1C(N)=O + [H] (hydrogen atom) | 101.5
C-H: C[Si](C)([CH]C#N)c1[nH]nnc1Nc1ccccc1C(N)=O + [H] (hydrogen atom) | 93.2
N-H: C[Si](C)(CC#N)C1=C(Nc2ccccc2C(N)=O)N=N[N]1 + [H] (hydrogen atom) | 90.2
N-H: C[Si](C)(CC#N)c1[nH]nnc1[N]c1ccccc1C(N)=O + [H] (hydrogen atom) | 88.5
C-H: C[Si](C)(CC#N)c1[nH]nnc1Nc1[c]cccc1C(N)=O + [H] (hydrogen atom) | 113.2
C-H: C[Si](C)(CC#N)c1[nH]nnc1Nc1c[c]ccc1C(N)=O + [H] (hydrogen atom) | 112.2
C-H: C[Si](C)(CC#N)c1[nH]nnc1Nc1cc[c]cc1C(N)=O + [H] (hydrogen atom) | 113.6
C-H: C[Si](C)(CC#N)c1[nH]nnc1Nc1ccc[c]c1C(N)=O + [H] (hydrogen atom) | 109.4

C=C(C=Cc1ccccc1)[Si](C)(C)C

C-C: C=[C][Si](C)(C)C + [CH]=Cc1ccccc1 | 106.9
C-C: [CH]=CC(=C)[Si](C)(C)C + [c]1ccccc1 (phenyl radical) | 116.4
C-Si: C=[C]C=Cc1ccccc1 + C[Si](C)C | 87.7
C-Si: C=C(C=Cc1ccccc1)[Si](C)C + [CH3] (methyl radical) | 91.4
C-H: [CH]=C(C=Cc1ccccc1)[Si](C)(C)C + [H] (hydrogen atom) | 108.4
C-H: C=C([C]=Cc1ccccc1)[Si](C)(C)C + [H] (hydrogen atom) | 98.4
C-H: C=C(C=[C]c1ccccc1)[Si](C)(C)C + [H] (hydrogen atom) | 102.5
C-H: C=C(C=Cc1[c]cccc1)[Si](C)(C)C + [H] (hydrogen atom) | 111.9
C-H: C=C(C=Cc1c[c]ccc1)[Si](C)(C)C + [H] (hydrogen atom) | 112.5
C-H: C=C(C=Cc1cc[c]cc1)[Si](C)(C)C + [H] (hydrogen atom) | 113.0
C-H: [CH2][Si](C)(C)C(=C)C=Cc1ccccc1 + [H] (hydrogen atom) | 100.8